Computed reaction enthalpies from bond strengths (isolated molecules, 298.15 K, bond dissociation enthalpies in kJ/mol, from a machine-learned potential, ±2 kJ/mol)

COCC(N)CCO + hydrogen peroxide (OO) → COCC(N)CO + OCO
Broken: C-C in COCC(N)CCO 372, O-O in hydrogen peroxide (OO) 210
Formed: C-O in COCC(N)CO 404, C-O in OCO 413
ΔH = 582 - 817 = -235 kJ/mol